Computed enthalpies of isomers (isolated molecules, 298.15 K, from a machine-learned potential, ±0.3 kcal/mol):

C7H11FO

isomer	ΔH relative to the lowest isomer listed (kcal/mol)
C=C(C)[C@H](O)/C=C/CF	0.0
C=C(C)[C@H](O)/C=C\CF	2.1

C17H24N4O2

isomer	ΔH relative to the lowest isomer listed (kcal/mol)
CC(=O)N[C@H]1N[C@@H]2CCC[C@H](NC(=O)c3ccccc3)C[C@@H]2N1	0.0
CC(=O)N[C@H]1N[C@@H]2CCC[C@@H](NC(=O)c3ccccc3)C[C@H]2N1	1.1
CC(=O)N[C@H]1N[C@H]2CCC[C@H](NC(=O)c3ccccc3)C[C@@H]2N1	1.4
CC(=O)N[C@H]1N[C@H]2CCC[C@@H](NC(=O)c3ccccc3)C[C@@H]2N1	2.0